Calculated reaction energies (isolated molecules, 298.15 K, ±0.6 kcal/mol):

| reaction | type | heat of reaction (kcal/mol) | Gibbs energy of reaction (kcal/mol) | log10 K |
| --- | --- | --- | --- | --- |
| C=Cc1csc(CC)n1 + chlorine (ClCl) = C=Cc1csc(CCCl)n1 + hydrogen chloride (Cl) | chlorination of a saturated carbon | -28.2 | -27.4 | 20.1 |
| C=Cc1csc(CC)n1 + chlorine (ClCl) = C=Cc1nc(CC)sc1Cl + hydrogen chloride (Cl) | chlorination of the aromatic ring | -25.0 | -24.6 | 18.0 |
| C=Cc1csc(CC)n1 + hydrogen chloride (Cl) = CCc1nc(C(C)Cl)cs1 | addition of hydrogen chloride to the C=C bond | -13.8 | -3.1 | 2.3 |
| C=Cc1csc(CC)n1 + chlorine (ClCl) = C=Cc1csc(C(C)Cl)n1 + hydrogen chloride (Cl) | chlorination of a saturated carbon | -28.6 | -27.6 | 20.3 |
| C=Cc1csc(CC)n1 + nitric acid (O[N+](=O)[O-]) = C=Cc1nc(CC)sc1[N+](=O)[O-] + water (O) | nitration of the aromatic ring with nitric acid | -24.4 | -23.1 | 16.9 |
| C=Cc1csc(CC)n1 + hydrogen bromide (Br) = CCc1nc(C(C)Br)cs1 | addition of hydrogen bromide to the C=C bond | -15.7 | -5.0 | 3.7 |
| C=Cc1csc(CC)n1 + methane (C) = C=Cc1csc(C)n1 + ethane (CC) | exchange of groups with methane | 2.7 | 1.4 | -1.0 |
| C=Cc1csc(CC)n1 + water (O) = CCc1nc(CCO)cs1 | addition of water to the C=C bond | -8.7 | 2.7 | -2.0 |
| CCC(C)(C)C(=O)OC + chlorine (ClCl) = CCC(C)(CCl)C(=O)OC + hydrogen chloride (Cl) | chlorination of a saturated carbon | -28.4 | -27.6 | 20.3 |
| CCC(C)(C)C(=O)OC + methane (C) = ethane (CC) + COC(=O)C(C)(C)C | exchange of groups with methane | 2.5 | 1.7 | -1.2 |
| CCC(C)(C)C(=O)OC + water (O) = CCC(C)(C)C(=O)O + methanol (CO) | hydrolysis of the C(=O)-O bond | 4.9 | 3.8 | -2.8 |
| CCC(C)(C)C(=O)OC + chlorine (ClCl) = COC(=O)C(C)(C)CCCl + hydrogen chloride (Cl) | chlorination of a saturated carbon | -28.1 | -27.8 | 20.4 |
| NC1=CCC1 + bromine (BrBr) = NC1(Br)CCC1Br | addition of bromine to the C=C bond | -33.4 | -21.8 | 16.0 |
| NC1=CCC1 + hydrogen ([H][H]) = aminocyclobutane (NC1CCC1) | hydrogenation of the C=C bond | -26.3 | -17.3 | 12.7 |
| NC1=CCC1 + water (O) = NC1CCC1O | addition of water to the C=C bond | -9.9 | 1.7 | -1.3 |
| NC1=CCC1 + hydrogen chloride (Cl) = NC1CCC1Cl | addition of hydrogen chloride to the C=C bond | -15.2 | -4.4 | 3.2 |
| NC1=CCC1 + water (O) = NC1(O)CCC1 | addition of water to the C=C bond | -15.4 | -3.7 | 2.7 |
| NC1=CCC1 + hydrogen bromide (Br) = NC1(Br)CCC1 | addition of hydrogen bromide to the C=C bond | -20.6 | -9.5 | 7.0 |
| NC1=CCC1 + hydrogen bromide (Br) = NC1CCC1Br | addition of hydrogen bromide to the C=C bond | -16.3 | -5.2 | 3.8 |
| NC1=CCC1 + chlorine (ClCl) = NC1=CC(Cl)C1 + hydrogen chloride (Cl) | chlorination of a saturated carbon | -32.8 | -32.4 | 23.8 |
| CSC(N)C(=O)NCO + hydrogen peroxide (OO) = CS(=O)C(N)C(=O)NCO + water (O) | oxidation of the sulfur atom with hydrogen peroxide | -55.0 | -53.1 | 38.9 |
| CSC(N)C(=O)NCO + methane (C) = CC(=O)NCO + CSCN | exchange of groups with methane | 5.3 | 2.1 | -1.5 |
| CSC(N)C(=O)NCO + chlorine (ClCl) = CSC(N)C(=O)NC(O)Cl + hydrogen chloride (Cl) | chlorination of a saturated carbon | -30.9 | -29.9 | 21.9 |
| CSC(N)C(=O)NCO + methane (C) = CSC(C)N + O=CNCO | exchange of groups with methane | 8.8 | 6.3 | -4.6 |
| CSC(N)C(=O)NCO + chlorine (ClCl) = CSC(N)(Cl)C(=O)NCO + hydrogen chloride (Cl) | chlorination of a saturated carbon | -28.9 | -28.1 | 20.6 |
| CSC(N)C(=O)NCO = CSC(N)C(=O)NC=O + hydrogen ([H][H]) | loss of hydrogen from the alcohol | 10.9 | 2.0 | -1.4 |
| CSC(N)C(=O)NCO + water (O) = CSC(N)C(=O)O + NCO | hydrolysis of the C(=O)-N bond | 7.7 | 6.0 | -4.4 |
| C=C(C)N1C=CNC=C1 + methane (C) = C=CN1C=CNC=C1 + ethane (CC) | exchange of groups with methane | 4.1 | 3.2 | -2.3 |
| C=C(C)N1C=CNC=C1 + bromine (BrBr) = CC(Br)(CBr)N1C=CNC=C1 | addition of bromine to the C=C bond | -29.6 | -17.9 | 13.2 |
| C=C(C)N1C=CNC=C1 + bromine (BrBr) = C=C(C)N1C=CNC(Br)C1Br | addition of bromine to the C=C bond | -35.5 | -23.5 | 17.2 |
| C=C(C)N1C=CNC=C1 + hydrogen chloride (Cl) = C=C(C)N1C=CNCC1Cl | addition of hydrogen chloride to the C=C bond | -17.1 | -5.4 | 4.0 |
| C=C(C)N1C=CNC=C1 + hydrogen ([H][H]) = CC(C)N1C=CNC=C1 | hydrogenation of the C=C bond | -25.4 | -16.4 | 12.0 |
| C=C(C)N1C=CNC=C1 + 1,3-butadiene (C=CC=C) = CC1(N2C=CNC=C2)CC=CCC1 | Diels-Alder reaction with 1,3-butadiene | -34.2 | -18.6 | 13.7 |
| C=C(C)N1C=CNC=C1 + water (O) = CC(CO)N1C=CNC=C1 | addition of water to the C=C bond | -4.4 | 7.5 | -5.5 |
| C=C(C)N1C=CNC=C1 + hydrogen bromide (Br) = CC(CBr)N1C=CNC=C1 | addition of hydrogen bromide to the C=C bond | -11.2 | -0.4 | 0.3 |
| CC(C=[N+]=[N-])CC=O + hydroxylamine (NO) = CC(C=[N+]=[N-])CC=NO + water (O) | oxime formation | -12.1 | -10.9 | 8.0 |
| CC(C=[N+]=[N-])CC=O + methylamine (CN) = CN=CCC(C)C=[N+]=[N-] + water (O) | imine formation with methylamine | -4.9 | -3.6 | 2.7 |
| CC(C=[N+]=[N-])CC=O + methanol (CO) = COC(O)CC(C)C=[N+]=[N-] | addition of methanol to the carbonyl group | -10.5 | 2.3 | -1.7 |
| CC(C=[N+]=[N-])CC=O + hydrogen ([H][H]) = CC(C=[N+]=[N-])CCO | hydrogenation of the C=O bond | -16.9 | -8.5 | 6.2 |
| CC(C=[N+]=[N-])CC=O + water (O) = CC(CO)CC=O + nitrogen (N#N) | exchange of diazo nitrogen for water | -58.2 | -57.1 | 41.9 |
| CC(C=[N+]=[N-])CC=O + hydrogen peroxide (OO) = CC(C=[N+]=[N-])CC(=O)O + water (O) | oxidation of the C(=O)-H group with hydrogen peroxide | -88.8 | -87.6 | 64.2 |
| CC(C=[N+]=[N-])CC=O + methane (C) = diazomethane (C=[N+]=[N-]) + CC(C)CC=O | exchange of groups with methane | 2.9 | 1.6 | -1.1 |
| CC(C=[N+]=[N-])CC=O + chlorine (ClCl) = CC(C=[N+]=[N-])C(Cl)C=O + hydrogen chloride (Cl) | chlorination of a saturated carbon | -27.4 | -27.4 | 20.1 |
| c1cc2ncoc2nn1 + chlorine (ClCl) = Clc1cnnc2ocnc12 + hydrogen chloride (Cl) | chlorination of the aromatic ring | -26.8 | -26.4 | 19.3 |
| c1cc2ncoc2nn1 + chlorine (ClCl) = Clc1cc2ncoc2nn1 + hydrogen chloride (Cl) | chlorination of the aromatic ring | -27.8 | -27.3 | 20.0 |
| c1cc2ncoc2nn1 + nitric acid (O[N+](=O)[O-]) = O=[N+]([O-])c1cc2ncoc2nn1 + water (O) | nitration of the aromatic ring with nitric acid | -24.3 | -23.0 | 16.9 |
| c1cc2ncoc2nn1 + nitric acid (O[N+](=O)[O-]) = O=[N+]([O-])c1cnnc2ocnc12 + water (O) | nitration of the aromatic ring with nitric acid | -20.7 | -19.5 | 14.3 |
| O=CCC(=O)C1CO1 + methylamine (CN) = CN=C(CC=O)C1CO1 + water (O) | imine formation with methylamine | -2.5 | -1.1 | 0.8 |
| O=CCC(=O)C1CO1 + hydrogen peroxide (OO) = O=C(O)CC(=O)C1CO1 + water (O) | oxidation of the C(=O)-H group with hydrogen peroxide | -88.3 | -86.6 | 63.5 |
| O=CCC(=O)C1CO1 + methylamine (CN) = CN=CCC(=O)C1CO1 + water (O) | imine formation with methylamine | -6.0 | -4.6 | 3.4 |
| O=CCC(=O)C1CO1 + hydroxylamine (NO) = O=C(CC=NO)C1CO1 + water (O) | oxime formation | -14.5 | -13.2 | 9.7 |
| O=CCC(=O)C1CO1 + hydrogen cyanide (C#N) = N#CC(O)(CC=O)C1CO1 | addition of hydrogen cyanide to the carbonyl group | -12.6 | -0.8 | 0.6 |
| O=CCC(=O)C1CO1 + water (O) = O=CCC(=O)C(O)CO | opening of the epoxide with water | -25.7 | -14.2 | 10.4 |
| O=CCC(=O)C1CO1 + hydrogen cyanide (C#N) = N#CC(O)CC(=O)C1CO1 | addition of hydrogen cyanide to the carbonyl group | -16.5 | -4.7 | 3.4 |
| O=CCC(=O)C1CO1 + methane (C) = formaldehyde (C=O) + CCC(=O)C1CO1 | exchange of groups with methane | 7.8 | 6.5 | -4.8 |